Calculated deprotonation enthalpies (isolated molecules, 298.15 K, machine-learned potential, ±0.02 eV)

**OCCc1cnon1**

ion formed,atom,deprotonation enthalpy (eV)
[O-]CCc1cnon1,O,15.593

**OCCc1conn1**

ion formed,atom,deprotonation enthalpy (eV)
[O-]CCc1conn1,O,15.685

**OCCc1csc(S)n1**

ion formed,atom,deprotonation enthalpy (eV)
OCCc1csc([S-])n1,S,14.050
[O-]CCc1csc(S)n1,O,15.956

**OCCc1cscn1**

ion formed,atom,deprotonation enthalpy (eV)
[O-]CCc1cscn1,O,16.042

**OCCc1nc(O)ns1**

ion formed,atom,deprotonation enthalpy (eV)
[O-]c1nsc(CCO)n1,O,14.477
[O-]CCc1nc(O)ns1,O,15.338

**OCCc1nc[nH]n1**

ion formed,atom,deprotonation enthalpy (eV)
OCCc1nc[n-]n1,N,14.611
[O-]CCc1nc[nH]n1,O,16.404